Reaction thermochemistry (calculated, gas phase, 298.15 K, machine-learned potential, ±0.03 eV)

| reaction | ΔH (eV) |
| --- | --- |
| FC(F)(F)c1cnc(Cl)nc1 + chlorine (ClCl) ⇌ FC(F)(F)c1cnc(Cl)nc1Cl + hydrogen chloride (Cl) | -1.200 |
| FC(F)(F)c1cnc(Cl)nc1 + methane (C) ⇌ Cc1cnc(Cl)nc1 + fluoroform (FC(F)F) | 0.066 |
| FC(F)(F)c1cnc(Cl)nc1 + nitric acid (O[N+](=O)[O-]) ⇌ O=[N+]([O-])c1nc(Cl)ncc1C(F)(F)F + water (O) | -0.833 |